A relaxed molecule, calculated positions (bohr). Atoms in no particular order

C1: at (-2.910, 0.481, -0.158)
H2: at (-4.528, -0.508, 0.597)
F3: at (-1.344, 5.986, -3.823)
C4: at (1.343, 2.941, -2.065)
C5: at (-3.210, 2.676, -1.549)
C6: at (1.613, 0.737, -0.668)
H7: at (1.988, -5.953, 2.986)
C8: at (-0.504, -0.509, 0.294)
C9: at (-0.321, -2.893, 1.769)
Br10: at (4.059, -2.142, 4.780)
H11: at (3.432, -4.091, 0.556)
C12: at (-1.068, 3.862, -2.477)
C13: at (2.247, -4.069, 2.229)
H14: at (-5.052, 3.473, -1.926)
O15: at (-2.187, -3.950, 2.584)
H16: at (3.491, 0.024, -0.309)
H17: at (2.952, 3.939, -2.822)

Bonds of each atom but hydrogen, with their lengths:
C1: H2 2.041, C5 2.616, C8 2.641
F3: C12 2.530
C4: C6 2.623, C12 2.614, H17 2.039
C5: C1 2.616, C12 2.618, H14 2.042
C6: C4 2.623, C8 2.638, H16 2.041
C8: C1 2.641, C6 2.638, C9 2.809
C9: C8 2.809, C13 2.862, O15 2.294
Br10: C13 3.675
C12: F3 2.530, C4 2.614, C5 2.618
C13: H7 2.047, C9 2.862, Br10 3.675, H11 2.050
O15: C9 2.294

Double bond: C9=O15
Aromatic bonds: C1:C5, C1:C8, C4:C6, C4:C12, C5:C12, C6:C8

SMILES: O=C(CBr)c1ccc(F)cc1

Atoms in the order of the SMILES: O15, C9, C13, Br10, C8, C1, C5, C12, F3, C4, C6